Tautomeric equilibria, calculated (gas phase, 298.15 K, machine-learned potential, ±2 kJ/mol)

tautomer A	tautomer B	ΔH (A to B) (kJ/mol)	ΔG (A to B) (kJ/mol)
CC(C)C(O)=C(O)OCCl	CC(C)C(O)C(=O)OCCl	-96.3	-94.7
CC(C)C(=O)C(O)OCCl	CC(C)C(O)C(=O)OCCl	-38.5	-37.7
CC(C)=C(O)C(O)OCCl	CC(C)C(O)C(=O)OCCl	-83.7	-82.0
CC=C1N=C(C)C=C(S(C)(=O)=O)N1	CCc1nc(C)cc(S(C)(=O)=O)n1	-93.7	-93.0
C=C1C=C(S(C)(=O)=O)N=C(CC)N1	CCc1nc(C)cc(S(C)(=O)=O)n1	-64.2	-67.2
C=C1C=C(S(C)(=O)=O)NC(CC)=N1	CCc1nc(C)cc(S(C)(=O)=O)n1	-76.2	-79.1
CC=C1N=C(S(C)(=O)=O)C=C(C)N1	CCc1nc(C)cc(S(C)(=O)=O)n1	-85.7	-84.6
N=C1CC1C1CC1	NC1=CC1C1CC1	55.8	53.0
NC1=C(C2CC2)C1	NC1=CC1C1CC1	5.9	7.1
OC(=Cc1ccco1)CC(O)CCl	O=C(Cc1ccco1)CC(O)CCl	-15.0	-17.8
OC(=CC(O)CCl)Cc1ccco1	O=C(Cc1ccco1)CC(O)CCl	-37.1	-37.4